Calculated conformers (isolated molecules, atoms numbered as in the SMILES, hydrogens last, from a machine-learned potential, ±0.004 eV)

NS(=O)(=O)c1c(NOCCO)ncc2nnsc12

{"conformer": "1", "shape": "H19-N1-S2-O3 4°; N1-S2-C5-C6 -46°; C5-C6-N7-O8 -41°; C6-N7-O8-C9 155°; N7-O8-C9-C10 -172°; hydrogen bond N1-H···O11 1.97 Å; hydrogen bond O11-H···O4 1.98 Å", "energy_above_the_lowest_ev": 0.000}
{"conformer": "2", "shape": "H19-N1-S2-O3 -24°; N1-S2-C5-C6 71°; C5-C6-N7-O8 -148°; C6-N7-O8-C9 -121°; N7-O8-C9-C10 70°; hydrogen bond N7-H···O4 2.10 Å; hydrogen bond O11-H···N12 2.02 Å", "energy_above_the_lowest_ev": 0.013}
{"conformer": "3", "shape": "H19-N1-S2-O3 8°; N1-S2-C5-C6 -75°; C5-C6-N7-O8 -162°; C6-N7-O8-C9 -109°; N7-O8-C9-C10 143°; hydrogen bond N7-H···O4 2.03 Å; hydrogen bond O11-H···N12 2.04 Å", "energy_above_the_lowest_ev": 0.021}
{"conformer": "4", "shape": "H19-N1-S2-O3 -19°; N1-S2-C5-C6 -78°; C5-C6-N7-O8 50°; C6-N7-O8-C9 -171°; N7-O8-C9-C10 77°; hydrogen bond O11-H···O4 1.92 Å", "energy_above_the_lowest_ev": 0.056}

CC(=O)ON1CCO[C@H](Br)C1

{"conformer": "1", "shape": "C1-C2-O4-N5 176°; C2-O4-N5-C6 85°; O4 on N5 equatorial; Br10 on C9 axial", "energy_above_the_lowest_ev": 0.000}
{"conformer": "2", "shape": "C1-C2-O4-N5 0°; C2-O4-N5-C6 124°; O4 on N5 equatorial; Br10 on C9 axial", "energy_above_the_lowest_ev": 0.035}
{"conformer": "3", "shape": "C1-C2-O4-N5 179°; C2-O4-N5-C6 -164°; O4 on N5 axial; Br10 on C9 axial", "energy_above_the_lowest_ev": 0.044}
{"conformer": "4", "shape": "C1-C2-O4-N5 -180°; C2-O4-N5-C6 -122°; O4 on N5 equatorial; Br10 on C9 equatorial", "energy_above_the_lowest_ev": 0.122}
{"conformer": "5", "shape": "C1-C2-O4-N5 0°; C2-O4-N5-C6 -122°; O4 on N5 equatorial; Br10 on C9 equatorial", "energy_above_the_lowest_ev": 0.182}